Geometry, calculated (isolated molecules, Å, at the energy minimum):

28
C10H16F2
H 2.894 -1.297 1.431
H 3.470 0.355 1.220
H 2.913 -0.562 -0.172
C -1.524 0.787 -0.891
H 1.148 -1.201 -1.102
C 0.073 -0.645 0.689
H -0.734 -2.284 -2.264
C 0.810 1.339 0.266
F -2.431 0.505 1.818
H -0.717 1.283 2.438
C -1.129 -0.174 -2.006
C -0.606 0.713 0.324
H -0.208 0.161 -2.493
H 0.551 -2.555 -0.172
H 0.924 2.354 0.645
C 0.295 -1.553 -0.518
H -1.906 -0.172 -2.771
F -1.769 2.522 1.300
C 2.727 -0.369 0.883
H -2.538 0.535 -0.574
C 1.331 0.165 1.125
C -0.908 -1.576 -1.453
H 1.211 1.293 -0.748
H 1.237 0.419 2.182
H -1.802 -1.908 -0.918
H -1.553 1.815 -1.254
C -1.327 1.253 1.536
H -0.432 -1.204 1.479
SMILES: C[C@H]1C[C@@]2(C(F)F)CCCC[C@@H]12